Isomers of C19H24N2O (calculated, isolated molecules, 298.15 K, ±1.3 kJ/mol)

isomer: ΔH relative to the lowest isomer listed (kJ/mol)
- O[C@H](c1ccccc1)n1ccc2c1C[C@H]1CCCCN[C@H]1C2: 7.3
- O[C@H](c1ccccc1)n1ccc2c1C[C@H]1CCCCN[C@@H]1C2: 0.0
- O[C@H](c1ccccc1)n1ccc2c1C[C@@H]1CCCCN[C@H]1C2: 1.3
- O[C@H](c1ccccc1)n1ccc2c1C[C@@H]1CCCCN[C@@H]1C2: 10.6